Electron affinities of radicals, calculated (gas phase, 298.15 K, machine-learned potential, ±0.6 kcal/mol)

radical: anion, electron affinity (kcal/mol)
- OCc1cccc2c1[N]C(c1ccccc1)=C2: OCc1cccc2cc(-c3ccccc3)[n-]c12, 69.6